Conformers, calculated (gas phase, atoms numbered as in the SMILES, hydrogens last, machine-learned potential, ±0.004 eV)

**OCC[C@@H]1CC[C@H]1C[C@@H]1CCCNC1**

{"conformer": "1", "shape": "H15-O1-C2-C3 179°; O1-C2-C3-C4 61°; C2-C3-C4-C5 169°; C6-C7-C8-C9 -65°; C7-C8-C9-C10 -66°; C8 on C9 equatorial", "energy_above_the_lowest_ev": 0.000}
{"conformer": "2", "shape": "H15-O1-C2-C3 -63°; O1-C2-C3-C4 -63°; C2-C3-C4-C5 -70°; C6-C7-C8-C9 -65°; C7-C8-C9-C10 -66°; C8 on C9 equatorial", "energy_above_the_lowest_ev": 0.010}
{"conformer": "3", "shape": "H15-O1-C2-C3 -61°; O1-C2-C3-C4 -179°; C2-C3-C4-C5 -69°; C6-C7-C8-C9 -67°; C7-C8-C9-C10 -67°; C8 on C9 equatorial", "energy_above_the_lowest_ev": 0.020}
{"conformer": "4", "shape": "H15-O1-C2-C3 -179°; O1-C2-C3-C4 -180°; C2-C3-C4-C5 -69°; C6-C7-C8-C9 -80°; C7-C8-C9-C10 -169°; C8 on C9 equatorial", "energy_above_the_lowest_ev": 0.038}
{"conformer": "5", "shape": "H15-O1-C2-C3 -58°; O1-C2-C3-C4 70°; C2-C3-C4-C5 178°; C6-C7-C8-C9 81°; C7-C8-C9-C10 -65°; C8 on C9 equatorial", "energy_above_the_lowest_ev": 0.134}

**OCC[C@@H]1CC[C@H]1C[C@H]1CCCNC1**

{"conformer": "1", "shape": "H15-O1-C2-C3 59°; O1-C2-C3-C4 177°; C2-C3-C4-C5 -70°; C6-C7-C8-C9 -66°; C7-C8-C9-C10 170°; C8 on C9 equatorial", "energy_above_the_lowest_ev": 0.000}
{"conformer": "2", "shape": "H15-O1-C2-C3 61°; O1-C2-C3-C4 64°; C2-C3-C4-C5 176°; C6-C7-C8-C9 -173°; C7-C8-C9-C10 170°; C8 on C9 equatorial", "energy_above_the_lowest_ev": 0.022}
{"conformer": "3", "shape": "H15-O1-C2-C3 178°; O1-C2-C3-C4 -65°; C2-C3-C4-C5 -76°; C6-C7-C8-C9 -173°; C7-C8-C9-C10 176°; C8 on C9 equatorial", "energy_above_the_lowest_ev": 0.031}
{"conformer": "4", "shape": "H15-O1-C2-C3 179°; O1-C2-C3-C4 -64°; C2-C3-C4-C5 -70°; C6-C7-C8-C9 67°; C7-C8-C9-C10 90°; C8 on C9 equatorial", "energy_above_the_lowest_ev": 0.058}
{"conformer": "5", "shape": "H15-O1-C2-C3 179°; O1-C2-C3-C4 -177°; C2-C3-C4-C5 175°; C6-C7-C8-C9 -87°; C7-C8-C9-C10 61°; C8 on C9 equatorial", "energy_above_the_lowest_ev": 0.068}

**C[P@@](CF)O[C@@H]1[C@@H](C(N)=O)OC[C@@H]1F**

{"conformer": "1", "shape": "C1-P2-C3-F4 -179°; C1-P2-O5-C6 131°; P2-O5-C6-C7 -107°; C6-C7-C8-N9 109°; C7-C8-N9-H22 178°", "energy_above_the_lowest_ev": 0.000}
{"conformer": "2", "shape": "C1-P2-C3-F4 -68°; C1-P2-O5-C6 127°; P2-O5-C6-C7 -108°; C6-C7-C8-N9 116°; C7-C8-N9-H22 6°", "energy_above_the_lowest_ev": 0.066}
{"conformer": "3", "shape": "C1-P2-C3-F4 46°; C1-P2-O5-C6 -177°; P2-O5-C6-C7 -52°; C6-C7-C8-N9 137°; C7-C8-N9-H22 0°", "energy_above_the_lowest_ev": 0.091}
{"conformer": "4", "shape": "C1-P2-C3-F4 -173°; C1-P2-O5-C6 167°; P2-O5-C6-C7 -131°; C6-C7-C8-N9 121°; C7-C8-N9-H22 174°", "energy_above_the_lowest_ev": 0.119}

**C[P@@](CF)O[C@@H]1[C@H](F)CO[C@H]1C(N)=O**

{"conformer": "1", "shape": "C1-P2-C3-F4 44°; C1-P2-O5-C6 -45°; P2-O5-C6-C7 -105°; O10-C11-C12-N13 -6°; C11-C12-N13-H25 -176°", "energy_above_the_lowest_ev": 0.000}
{"conformer": "2", "shape": "C1-P2-C3-F4 42°; C1-P2-O5-C6 -52°; P2-O5-C6-C7 -117°; O10-C11-C12-N13 -1°; C11-C12-N13-H25 -175°", "energy_above_the_lowest_ev": 0.004}
{"conformer": "3", "shape": "C1-P2-C3-F4 -65°; C1-P2-O5-C6 139°; P2-O5-C6-C7 -132°; O10-C11-C12-N13 3°; C11-C12-N13-H25 -177°", "energy_above_the_lowest_ev": 0.024}
{"conformer": "4", "shape": "C1-P2-C3-F4 -179°; C1-P2-O5-C6 -177°; P2-O5-C6-C7 -104°; O10-C11-C12-N13 11°; C11-C12-N13-H25 -179°", "energy_above_the_lowest_ev": 0.037}
{"conformer": "5", "shape": "C1-P2-C3-F4 -179°; C1-P2-O5-C6 125°; P2-O5-C6-C7 -96°; O10-C11-C12-N13 -7°; C11-C12-N13-H25 -173°", "energy_above_the_lowest_ev": 0.039}

**NC(=O)[C@@H]1CN[C@@]2(Br)OC[C@@H](S(N)(=O)=O)c3csnc3[C@@H]12**

{"conformer": "1", "shape": "H22-N1-C2-O3 -3°; N1-C2-C4-C5 -172°; C10-C11-S12-N13 -168°; C11-S12-N13-H31 109°; hydrogen bond N1-H···N19 2.24 Å", "energy_above_the_lowest_ev": 0.000}
{"conformer": "2", "shape": "H22-N1-C2-O3 -176°; N1-C2-C4-C5 -172°; C10-C11-S12-N13 61°; C11-S12-N13-H31 126°; hydrogen bond N1-H···N19 2.23 Å", "energy_above_the_lowest_ev": 0.068}
{"conformer": "3", "shape": "H22-N1-C2-O3 7°; N1-C2-C4-C5 176°; C10-C11-S12-N13 -38°; C11-S12-N13-H31 99°; hydrogen bond N1-H···N19 2.08 Å", "energy_above_the_lowest_ev": 0.214}

**NC(=O)[C@@H]1CN[C@@]2(Br)OC[C@H](S(N)(=O)=O)c3csnc3[C@@H]12**

{"conformer": "1", "shape": "H22-N1-C2-O3 -169°; N1-C2-C4-C5 -38°; C10-C11-S12-N13 -70°; C11-S12-N13-H31 -108°", "energy_above_the_lowest_ev": 0.000}
{"conformer": "2", "shape": "H22-N1-C2-O3 -6°; N1-C2-C4-C5 -178°; C10-C11-S12-N13 57°; C11-S12-N13-H31 117°; hydrogen bond N1-H···N19 2.27 Å", "energy_above_the_lowest_ev": 0.017}
{"conformer": "3", "shape": "H22-N1-C2-O3 -167°; N1-C2-C4-C5 129°; C10-C11-S12-N13 -74°; C11-S12-N13-H31 -73°; hydrogen bond N1-H···N19 2.00 Å; hydrogen bond N13-H···O9 2.27 Å", "energy_above_the_lowest_ev": 0.050}
{"conformer": "4", "shape": "H22-N1-C2-O3 -4°; N1-C2-C4-C5 -175°; C10-C11-S12-N13 170°; C11-S12-N13-H31 115°", "energy_above_the_lowest_ev": 0.074}
{"conformer": "5", "shape": "H22-N1-C2-O3 1°; N1-C2-C4-C5 159°; C10-C11-S12-N13 57°; C11-S12-N13-H31 113°; hydrogen bond N1-H···N19 2.22 Å", "energy_above_the_lowest_ev": 0.150}